Conformers of C[C@@H](C#N)CCCO (calculated, isolated molecules, atoms numbered as in the SMILES, hydrogens last, from a machine-learned potential, ±0.4 kJ/mol)

conformer,shape,ΔE (kJ/mol)
1,C1-C2-C5-C6 -173°; C2-C5-C6-C7 -63°; C5-C6-C7-O8 66°; C6-C7-O8-H19 59°,0.0
2,C1-C2-C5-C6 178°; C2-C5-C6-C7 178°; C5-C6-C7-O8 -60°; C6-C7-O8-H19 -66°,2.0
3,C1-C2-C5-C6 178°; C2-C5-C6-C7 -81°; C5-C6-C7-O8 61°; C6-C7-O8-H19 174°,3.3
4,C1-C2-C5-C6 176°; C2-C5-C6-C7 179°; C5-C6-C7-O8 176°; C6-C7-O8-H19 63°,4.1
5,C1-C2-C5-C6 60°; C2-C5-C6-C7 65°; C5-C6-C7-O8 -73°; C6-C7-O8-H19 -176°,4.9

19
C[C@@H](C#N)CCCO conformer 1, 0.0 kJ/mol
C -1.227 1.966 -0.953
C -0.224 0.978 -0.360
C 0.431 1.554 0.819
N 0.946 1.974 1.766
C -0.901 -0.349 0.012
C -0.034 -1.353 0.764
C 1.179 -1.855 0.001
O 2.152 -0.849 -0.244
H -0.743 2.899 -1.234
H -2.016 2.189 -0.236
H -1.682 1.531 -1.841
H 0.572 0.782 -1.077
H -1.262 -0.798 -0.916
H -1.782 -0.120 0.616
H 0.293 -0.922 1.714
H -0.652 -2.218 1.015
H 1.628 -2.695 0.539
H 0.883 -2.216 -0.984
H 2.442 -0.496 0.601

19
C[C@@H](C#N)CCCO conformer 2, 2.0 kJ/mol
C 1.241 -2.089 -1.054
C 0.655 -0.679 -1.104
C -0.525 -0.655 -1.978
N -1.471 -0.641 -2.644
C 0.286 -0.164 0.290
C -0.253 1.258 0.293
C -0.659 1.718 1.682
O -1.681 0.911 2.246
H 1.509 -2.442 -2.047
H 2.133 -2.090 -0.430
H 0.519 -2.782 -0.625
H 1.387 -0.000 -1.550
H -0.450 -0.835 0.734
H 1.183 -0.218 0.911
H -1.117 1.328 -0.374
H 0.502 1.946 -0.098
H 0.185 1.637 2.367
H -0.965 2.767 1.655
H -2.478 1.030 1.725

19
C[C@@H](C#N)CCCO conformer 3, 3.3 kJ/mol
C 0.419 1.193 2.147
C -0.266 0.621 0.907
C -1.352 1.512 0.480
N -2.190 2.231 0.136
C 0.731 0.430 -0.244
C 0.145 -0.191 -1.510
C 0.016 -1.698 -1.459
O -0.857 -2.054 -0.392
H 0.882 2.153 1.922
H -0.291 1.337 2.958
H 1.194 0.506 2.483
H -0.720 -0.340 1.142
H 1.548 -0.193 0.128
H 1.159 1.406 -0.480
H -0.831 0.250 -1.725
H 0.791 0.048 -2.356
H -0.377 -2.063 -2.411
H 1.003 -2.146 -1.303
H -1.003 -3.001 -0.422

19
C[C@@H](C#N)CCCO conformer 4, 4.1 kJ/mol
C -0.768 1.968 1.719
C -0.927 0.671 0.927
C -2.031 0.800 -0.032
N -2.886 0.916 -0.803
C 0.361 0.282 0.196
C 0.268 -1.053 -0.527
C 1.555 -1.388 -1.258
O 1.522 -2.668 -1.865
H -0.500 2.787 1.055
H -1.689 2.231 2.234
H 0.023 1.848 2.458
H -1.199 -0.137 1.610
H 1.161 0.244 0.939
H 0.617 1.077 -0.508
H 0.053 -1.852 0.186
H -0.558 -1.029 -1.243
H 1.777 -0.612 -1.999
H 2.388 -1.418 -0.557
H 0.833 -2.666 -2.531